## Bond dissociation enthalpies (calculated, gas phase, 298.15 K, some bonds left out, machine-learned potential, ±0.5 kcal/mol)

### CP(C)C(C)(N)C#N

bond: radicals formed; bond dissociation enthalpy (kcal/mol)
- C-C: C[C](N)P(C)C + [C]#N; 108.7
- C-H: [CH2]C(N)(C#N)P(C)C + [H]; 101.5
- N-H: CP(C)C(C)([NH])C#N + [H]; 99.4
- C-H: [CH2]P(C)C(C)(N)C#N + [H]; 98.5
- C-P: [CH3] + C[P]C(C)(N)C#N; 75.8
- C-N: C[C](C#N)P(C)C + [NH2]; 73.1
- C-C: CP(C)[C](N)C#N + [CH3]; 70.4
- C-P: C[P]C + C[C](N)C#N; 55.7

### CP(C)CC(N)(C#N)B(O)O

- B-O: CP(C)CC(N)([B]O)C#N + [OH]; 149.2
- N-H: CP(C)CC([NH])(C#N)B(O)O + [H]; 98.8
- C-C: CP(C)C[C](N)B(O)O + [C]#N; 98.2
- C-H: [CH2]P(C)CC(N)(C#N)B(O)O + [H]; 97.3
- C-H: CP(C)[CH]C(N)(C#N)B(O)O + [H]; 94.1
- C-B: CP(C)C[C](N)C#N + O[B]O; 83.0
- C-P: [CH3] + C[P]CC(N)(C#N)B(O)O; 74.0
- C-P: C[P]C + [CH2]C(N)(C#N)B(O)O; 71.6
- C-N: CP(C)C[C](C#N)B(O)O + [NH2]; 68.7
- C-C: [CH2]P(C)C + N#C[C](N)B(O)O; 57.6

### CS(=O)(=O)CC(N)(C#N)CC(=O)O

- O-H: CS(=O)(=O)CC(N)(C#N)CC([O])=O + [H]; 111.2
- C-O: CS(=O)(=O)CC(N)(C#N)C[C]=O + [OH]; 109.5
- C-H: [CH2]S(=O)(=O)CC(N)(C#N)CC(=O)O + [H]; 104.8
- N-H: CS(=O)(=O)CC([NH])(C#N)CC(=O)O + [H]; 104.6
- C-C: CS(=O)(=O)C[C](N)CC(=O)O + [C]#N; 103.8
- C-H: CS(=O)(=O)[CH]C(N)(C#N)CC(=O)O + [H]; 101.6
- C-H: CS(=O)(=O)CC(N)(C#N)[CH]C(=O)O + [H]; 98.6
- C-C: [CH2]C(N)(C#N)CS(C)(=O)=O + O=[C]O; 92.2
- C-N: CS(=O)(=O)C[C](C#N)CC(=O)O + [NH2]; 75.2
- C-S: [CH3] + N#CC(N)(CC(=O)O)C[S](=O)=O; 73.4
- C-C: [CH2]S(C)(=O)=O + N#C[C](N)CC(=O)O; 73.3
- C-S: C[S](=O)=O + [CH2]C(N)(C#N)CC(=O)O; 70.6
- C-C: CS(=O)(=O)C[C](N)C#N + [CH2]C(=O)O; 64.5

### CS(=O)(=O)CC(N)C#N

- C-C: CS(=O)(=O)C[CH]N + [C]#N; 106.2
- C-H: [CH2]S(=O)(=O)CC(N)C#N + [H]; 104.8
- N-H: CS(=O)(=O)CC([NH])C#N + [H]; 103.2
- C-H: CS(=O)(=O)[CH]C(N)C#N + [H]; 103.0
- C-H: CS(=O)(=O)C[C](N)C#N + [H]; 79.1
- C-N: CS(=O)(=O)C[CH]C#N + [NH2]; 77.6
- C-C: [CH2]S(C)(=O)=O + N#C[CH]N; 75.7
- C-S: [CH3] + N#CC(N)C[S](=O)=O; 73.0
- C-S: C[S](=O)=O + [CH2]C(N)C#N; 72.0

### CSC(N)(C#N)C[N+](=O)[O-]

- N-H: CSC([NH])(C#N)C[N+](=O)[O-] + [H]; 103.2
- C-C: CS[C](N)C[N+](=O)[O-] + [C]#N; 101.6
- C-H: CSC(N)(C#N)[CH][N+](=O)[O-] + [H]; 99.6
- C-H: [CH2]SC(N)(C#N)C[N+](=O)[O-] + [H]; 95.4
- C-S: [CH3] + N#CC(N)([S])C[N+](=O)[O-]; 76.3
- C-N: CS[C](C#N)C[N+](=O)[O-] + [NH2]; 70.4
- C-C: CS[C](N)C#N + [CH2][N+](=O)[O-]; 68.9
- C-N: [CH2]C(N)(C#N)SC + O=[N+][O-]; 58.3
- C-S: C[S] + N#C[C](N)C[N+](=O)[O-]; 53.4

### C[Si](C)(C)C(N)(C#N)COc1ccccc1

- C-H: C[Si](C)(C)C(N)(C#N)COc1cc[c]cc1 + [H]; 113.7
- C-H: C[Si](C)(C)C(N)(C#N)COc1c[c]ccc1 + [H]; 112.5
- C-H: C[Si](C)(C)C(N)(C#N)COc1[c]cccc1 + [H]; 112.5
- C-C: C[Si](C)(C)[C](N)COc1ccccc1 + [C]#N; 108.0
- C-O: C[Si](C)(C)C(N)(C#N)C[O] + [c]1ccccc1; 102.3
- C-H: [CH2][Si](C)(C)C(N)(C#N)COc1ccccc1 + [H]; 101.1
- N-H: C[Si](C)(C)C([NH])(C#N)COc1ccccc1 + [H]; 97.6
- C-H: C[Si](C)(C)C(N)(C#N)[CH]Oc1ccccc1 + [H]; 96.3
- C-Si: [CH3] + C[Si](C)C(N)(C#N)COc1ccccc1; 93.6
- C-N: C[Si](C)(C)[C](C#N)COc1ccccc1 + [NH2]; 73.7
- C-Si: C[Si](C)C + N#C[C](N)COc1ccccc1; 73.4
- C-C: C[Si](C)(C)[C](N)C#N + [CH2]Oc1ccccc1; 68.2
- C-O: [CH2]C(N)(C#N)[Si](C)(C)C + [O]c1ccccc1; 65.8

### Cc1ccc(CC(N)(C#N)c2ccccc2)cc1

- C-H: Cc1ccc(CC(N)(C#N)c2[c]cccc2)cc1 + [H]; 113.1
- C-H: Cc1ccc(CC(N)(C#N)c2cc[c]cc2)cc1 + [H]; 113.0
- C-H: Cc1c[c]c(CC(N)(C#N)c2ccccc2)cc1 + [H]; 112.6
- C-H: Cc1ccc(CC(N)(C#N)c2c[c]ccc2)cc1 + [H]; 112.6
- C-H: Cc1[c]cc(CC(N)(C#N)c2ccccc2)cc1 + [H]; 112.5
- C-C: Cc1cc[c]cc1 + [CH2]C(N)(C#N)c1ccccc1; 106.4
- C-C: [CH3] + N#CC(N)(Cc1cc[c]cc1)c1ccccc1; 103.5
- N-H: Cc1ccc(CC([NH])(C#N)c2ccccc2)cc1 + [H]; 103.5
- C-C: Cc1ccc(C[C](N)c2ccccc2)cc1 + [C]#N; 101.4
- C-H: Cc1ccc([CH]C(N)(C#N)c2ccccc2)cc1 + [H]; 93.3
- C-H: [CH2]c1ccc(CC(N)(C#N)c2ccccc2)cc1 + [H]; 89.5
- C-C: Cc1ccc(C[C](N)C#N)cc1 + [c]1ccccc1; 86.5
- C-N: Cc1ccc(C[C](C#N)c2ccccc2)cc1 + [NH2]; 69.7
- C-C: [CH2]c1ccc(C)cc1 + N#C[C](N)c1ccccc1; 55.3